Calculated bond lengths and angles (isolated molecules, atoms numbered as in the SMILES, hydrogens last)

**O=[N+]([O-])c1ccc(/C=N\Cc2ccncc2)cc1**

bond: length (Å)
- O1=N2: 1.222
- N2-O3: 1.222
- N2-C4: 1.470
- C4:C5: 1.386
- C5:C6: 1.387
- C6:C7: 1.397
- C7-C8: 1.486
- C8=N9: 1.273
- N9-C10: 1.453
- C10-C11: 1.508
- C11:C12: 1.389
- C12:C13: 1.392
- C13:N14: 1.334
- N14:C15: 1.337
- C15:C16: 1.387
- C7:C17: 1.397
- C17:C18: 1.388
- C18:C4: 1.386
- C16:C11: 1.393
- C5-H19: 1.078
- C6-H20: 1.082
- C8-H21: 1.089
- C10-H22: 1.092
- C10-H23: 1.094
- C12-H24: 1.080
- C13-H25: 1.083
- C15-H26: 1.082
- C16-H27: 1.082
- C17-H28: 1.081
- C18-H29: 1.078

angle: value (degrees)
- O1-N2-O3: 125.0
- O1-N2-C4: 117.5
- O3-N2-C4: 117.5
- N2-C4-C5: 118.8
- N2-C4-C18: 118.8
- C5-C4-C18: 122.5
- C4-C5-C6: 118.2
- C5-C6-C7: 120.8
- C6-C7-C8: 118.4
- C6-C7-C17: 119.4
- C8-C7-C17: 122.1
- C7-C8-N9: 129.2
- C8-N9-C10: 120.1
- N9-C10-C11: 112.4

**O=[N+]([O-])c1ccc(C/N=C/B(O)O)cc1**

bond: length (Å)
- O1=N2: 1.222
- N2-O3: 1.222
- N2-C4: 1.468
- C4:C5: 1.387
- C5:C6: 1.386
- C6:C7: 1.396
- C7-C8: 1.506
- C8-N9: 1.458
- N9=C10: 1.278
- C10-B11: 1.577
- B11-O12: 1.355
- B11-O13: 1.354
- C7:C14: 1.392
- C14:C15: 1.389
- C15:C4: 1.384
- C5-H16: 1.078
- C6-H17: 1.081
- C8-H18: 1.091
- C8-H19: 1.095
- C10-H20: 1.096
- O12-H21: 0.960
- O13-H22: 0.964
- C14-H23: 1.082
- C15-H24: 1.078

angle: value (degrees)
- O1-N2-O3: 124.8
- O1-N2-C4: 117.6
- O3-N2-C4: 117.6
- N2-C4-C5: 118.8
- N2-C4-C15: 118.8
- C5-C4-C15: 122.4
- C4-C5-C6: 118.4
- C5-C6-C7: 120.7
- C6-C7-C8: 120.2
- C6-C7-C14: 119.4
- C8-C7-C14: 120.5
- C7-C8-N9: 109.7
- C8-N9-C10: 117.9
- N9-C10-B11: 116.9

**O=[N+]([O-])c1ccc(C/N=C\B(O)O)cc1**

bond: length (Å)
- O1=N2: 1.222
- N2-O3: 1.223
- N2-C4: 1.467
- C4:C5: 1.386
- C5:C6: 1.388
- C6:C7: 1.394
- C7-C8: 1.508
- C8-N9: 1.454
- N9=C10: 1.278
- C10-B11: 1.585
- B11-O12: 1.363
- B11-O13: 1.357
- C7:C14: 1.395
- C14:C15: 1.388
- C15:C4: 1.386
- C5-H16: 1.078
- C6-H17: 1.079
- C8-H18: 1.090
- C8-H19: 1.094
- C10-H20: 1.095
- O12-H21: 0.957
- O13-H22: 0.961
- C14-H23: 1.082
- C15-H24: 1.078

angle: value (degrees)
- O1-N2-O3: 124.6
- O1-N2-C4: 117.7
- O3-N2-C4: 117.7
- N2-C4-C5: 119.0
- N2-C4-C15: 118.9
- C5-C4-C15: 122.2
- C4-C5-C6: 118.7
- C5-C6-C7: 120.6
- C6-C7-C8: 121.5
- C6-C7-C14: 119.2
- C8-C7-C14: 119.2
- C7-C8-N9: 111.2
- C8-N9-C10: 120.0
- N9-C10-B11: 131.5

**O=[N+]([O-])c1ccc(C/N=C/C(F)(F)F)cc1**

bond: length (Å)
- O1=N2: 1.222
- N2-O3: 1.222
- N2-C4: 1.468
- C4:C5: 1.384
- C5:C6: 1.389
- C6:C7: 1.393
- C7-C8: 1.508
- C8-N9: 1.454
- N9=C10: 1.260
- C10-C11: 1.508
- C11-F12: 1.339
- C11-F13: 1.320
- C11-F14: 1.339
- C7:C15: 1.395
- C15:C16: 1.387
- C16:C4: 1.387
- C5-H17: 1.078
- C6-H18: 1.082
- C8-H19: 1.092
- C8-H20: 1.095
- C10-H21: 1.093
- C15-H22: 1.080
- C16-H23: 1.078

angle: value (degrees)
- O1-N2-O3: 124.8
- O1-N2-C4: 117.6
- O3-N2-C4: 117.6
- N2-C4-C5: 118.8
- N2-C4-C16: 118.9
- C5-C4-C16: 122.3
- C4-C5-C6: 118.3
- C5-C6-C7: 120.8
- C6-C7-C8: 119.8
- C6-C7-C15: 119.5
- C8-C7-C15: 120.6
- C7-C8-N9: 110.8
- C8-N9-C10: 117.0
- N9-C10-C11: 120.4

**O=[N+]([O-])c1ccc(C/N=C\C(F)(F)F)cc1**

bond: length (Å)
- O1=N2: 1.222
- N2-O3: 1.222
- N2-C4: 1.469
- C4:C5: 1.388
- C5:C6: 1.386
- C6:C7: 1.396
- C7-C8: 1.508
- C8-N9: 1.459
- N9=C10: 1.263
- C10-C11: 1.521
- C11-F12: 1.337
- C11-F13: 1.337
- C11-F14: 1.332
- C7:C15: 1.392
- C15:C16: 1.390
- C16:C4: 1.384
- C5-H17: 1.078
- C6-H18: 1.080
- C8-H19: 1.089
- C8-H20: 1.091
- C10-H21: 1.085
- C15-H22: 1.081
- C16-H23: 1.078

angle: value (degrees)
- O1-N2-O3: 124.8
- O1-N2-C4: 117.6
- O3-N2-C4: 117.6
- N2-C4-C5: 118.8
- N2-C4-C16: 118.8
- C5-C4-C16: 122.4
- C4-C5-C6: 118.5
- C5-C6-C7: 120.5
- C6-C7-C8: 120.2
- C6-C7-C15: 119.6
- C8-C7-C15: 120.2
- C7-C8-N9: 109.1
- C8-N9-C10: 121.4
- N9-C10-C11: 127.0

**O=[N+]([O-])c1ccc(C/N=C\C2CCC2)cc1**

bond: length (Å)
- O1=N2: 1.222
- N2-O3: 1.222
- N2-C4: 1.467
- C4:C5: 1.385
- C5:C6: 1.389
- C6:C7: 1.394
- C7-C8: 1.509
- C8-N9: 1.465
- N9=C10: 1.274
- C10-C11: 1.492
- C11-C12: 1.547
- C12-C13: 1.543
- C13-C14: 1.543
- C7:C15: 1.397
- C15:C16: 1.387
- C16:C4: 1.387
- C14-C11: 1.557
- C5-H17: 1.078
- C6-H18: 1.082
- C8-H19: 1.093
- C8-H20: 1.090
- C10-H21: 1.091
- C11-H22: 1.089
- C12-H23: 1.091
- C12-H24: 1.087
- C13-H25: 1.089
- C13-H26: 1.087
- C14-H27: 1.090
- C14-H28: 1.088
- C15-H29: 1.081
- C16-H30: 1.078

angle: value (degrees)
- O1-N2-O3: 124.7
- O1-N2-C4: 117.6
- O3-N2-C4: 117.6
- N2-C4-C5: 118.9
- N2-C4-C16: 118.9
- C5-C4-C16: 122.2
- C4-C5-C6: 118.3
- C5-C6-C7: 121.0
- C6-C7-C8: 120.6
- C6-C7-C15: 119.1
- C8-C7-C15: 120.3
- C7-C8-N9: 112.6
- C8-N9-C10: 117.7
- N9-C10-C11: 129.2